Conformers (computed, isolated molecules, atoms numbered as in the SMILES, hydrogens last, ±0.4 kJ/mol)

**O=C(CCl)NCCCl**

{"conformer": "1", "shape": "O1-C2-C3-Cl4 178°; O1-C2-N5-C6 -5°; C2-N5-C6-C7 -79°; N5-C6-C7-Cl8 -63°", "delta_e_kj_per_mol": 0.00}
{"conformer": "2", "shape": "O1-C2-C3-Cl4 -180°; O1-C2-N5-C6 1°; C2-N5-C6-C7 -80°; N5-C6-C7-Cl8 -179°", "delta_e_kj_per_mol": 4.18}

**O=C(CCl)NCCO**

{"conformer": "1", "shape": "O1-C2-C3-Cl4 178°; O1-C2-N5-C6 -5°; C2-N5-C6-C7 65°; N5-C6-C7-O8 -86°; C6-C7-O8-H16 45°; hydrogen bond O8-H···O1 1.87 Å", "delta_e_kj_per_mol": 0.00}
{"conformer": "2", "shape": "O1-C2-C3-Cl4 177°; O1-C2-N5-C6 -3°; C2-N5-C6-C7 -123°; N5-C6-C7-O8 -60°; C6-C7-O8-H16 173°", "delta_e_kj_per_mol": 3.59}
{"conformer": "3", "shape": "O1-C2-C3-Cl4 175°; O1-C2-N5-C6 -4°; C2-N5-C6-C7 -107°; N5-C6-C7-O8 -61°; C6-C7-O8-H16 174°", "delta_e_kj_per_mol": 3.71}
{"conformer": "4", "shape": "O1-C2-C3-Cl4 179°; O1-C2-N5-C6 0°; C2-N5-C6-C7 142°; N5-C6-C7-O8 55°; C6-C7-O8-H16 75°", "delta_e_kj_per_mol": 5.91}

**O=C(CCl)NCF**

{"conformer": "1", "shape": "O1-C2-C3-Cl4 -179°; O1-C2-N5-C6 6°; C2-N5-C6-F7 91°", "delta_e_kj_per_mol": 0.00}
{"conformer": "2", "shape": "O1-C2-C3-Cl4 -108°; O1-C2-N5-C6 -169°; C2-N5-C6-F7 76°", "delta_e_kj_per_mol": 13.41}
{"conformer": "3", "shape": "O1-C2-C3-Cl4 -112°; O1-C2-N5-C6 171°; C2-N5-C6-F7 -92°", "delta_e_kj_per_mol": 20.83}
{"conformer": "4", "shape": "O1-C2-C3-Cl4 0°; O1-C2-N5-C6 -167°; C2-N5-C6-F7 73°", "delta_e_kj_per_mol": 21.71}

**O=C(CCl)NCS**

{"conformer": "1", "shape": "O1-C2-C3-Cl4 -178°; O1-C2-N5-C6 6°; C2-N5-C6-S7 75°; N5-C6-S7-H13 -70°", "delta_e_kj_per_mol": 0.00}
{"conformer": "2", "shape": "O1-C2-C3-Cl4 -174°; O1-C2-N5-C6 7°; C2-N5-C6-S7 86°; N5-C6-S7-H13 78°", "delta_e_kj_per_mol": 5.88}
{"conformer": "3", "shape": "O1-C2-C3-Cl4 109°; O1-C2-N5-C6 -171°; C2-N5-C6-S7 106°; N5-C6-S7-H13 -69°", "delta_e_kj_per_mol": 23.36}
{"conformer": "4", "shape": "O1-C2-C3-Cl4 112°; O1-C2-N5-C6 167°; C2-N5-C6-S7 -73°; N5-C6-S7-H13 -64°", "delta_e_kj_per_mol": 24.23}

**O=C(CCl)NC[N+](=O)[O-]**

{"conformer": "1", "shape": "O1-C2-C3-Cl4 179°; O1-C2-N5-C6 10°; C2-N5-C6-N7 80°; N5-C6-N7-O8 -178°", "delta_e_kj_per_mol": 0.00}
{"conformer": "2", "shape": "O1-C2-C3-Cl4 113°; O1-C2-N5-C6 167°; C2-N5-C6-N7 -76°; N5-C6-N7-O8 -163°", "delta_e_kj_per_mol": 19.09}
{"conformer": "3", "shape": "O1-C2-C3-Cl4 113°; O1-C2-N5-C6 -170°; C2-N5-C6-N7 90°; N5-C6-N7-O8 14°", "delta_e_kj_per_mol": 23.66}

**O=C(CCl)NCc1ccc(Cl)cc1**

{"conformer": "1", "shape": "O1-C2-C3-Cl4 -178°; O1-C2-N5-C6 3°; C2-N5-C6-C7 92°; N5-C6-C7-C8 108°", "delta_e_kj_per_mol": 0.00}
{"conformer": "2", "shape": "O1-C2-C3-Cl4 -180°; O1-C2-N5-C6 3°; C2-N5-C6-C7 90°; N5-C6-C7-C8 -76°", "delta_e_kj_per_mol": 0.03}
{"conformer": "3", "shape": "O1-C2-C3-Cl4 -179°; O1-C2-N5-C6 1°; C2-N5-C6-C7 -176°; N5-C6-C7-C8 89°", "delta_e_kj_per_mol": 4.10}